Computed conformers (isolated molecules, atoms numbered as in the SMILES, hydrogens last, ±0.1 kcal/mol)

C[Si](C)(C)[C@H]1CC[C@H]2C[C@@H](C(F)(F)F)CC[C@H]2C1:

{"conformer": "1", "shape": "C1-Si2-C5-C6 52°; C9-C10-C11-F12 179°", "energy_above_the_lowest_kcal_per_mol": 0.00}
{"conformer": "2", "shape": "C1-Si2-C5-C6 -53°; C9-C10-C11-F12 -54°", "energy_above_the_lowest_kcal_per_mol": 0.09}
{"conformer": "3", "shape": "C1-Si2-C5-C6 -172°; C9-C10-C11-F12 -159°", "energy_above_the_lowest_kcal_per_mol": 3.39}
{"conformer": "4", "shape": "C1-Si2-C5-C6 -176°; C9-C10-C11-F12 66°", "energy_above_the_lowest_kcal_per_mol": 4.31}

C[Si](C)(C)[C@H]1CC[C@H]2C[C@@H](C(F)(F)F)CC[C@@H]2C1:

{"conformer": "1", "shape": "C1-Si2-C5-C6 68°; C9-C10-C11-F12 -178°; Si2 on C5 axial; C9 on C8 equatorial; C16 on C17 equatorial; C7 on C8 equatorial; C11 on C10 equatorial; C18 on C17 equatorial", "energy_above_the_lowest_kcal_per_mol": 0.00}
{"conformer": "2", "shape": "C1-Si2-C5-C6 65°; C9-C10-C11-F12 -178°", "energy_above_the_lowest_kcal_per_mol": 3.84}